# Computed enthalpies of isomers (gas phase, 298.15 K, from a machine-learned potential, ±1.7 kJ/mol)

## C7H16N2O2

isomer	relative enthalpy (kJ/mol)
CC(C)(C)[C@H](N)C(=O)NCO	0
CC(C)CNC(=O)NCCO	2
CC(C)CNC(=O)OCCN	3
CC(C)CNC(=O)[C@H](N)CO	7
CC(=O)N[C@H](CN)CCCO	28
C[C@H](CCN)OC(=O)CCN	32
CN(C)C[C@H](CN)CC(=O)O	52
COC[C@H](CN)CNC(C)=O	67
COCCC(=O)NCN(C)C	116
CO/C(CCN)=N/CCCO	124
COCN(C)C(=O)CN(C)C	150
CO[C@H]1C[C@@H](C)CN[C@@H]1NO	253

## C16H20N2O6

isomer	relative enthalpy (kJ/mol)
COC(=O)[C@H]1C[C@@H](C(C)=O)O[C@](COc2cncnc2)(C(C)=O)C1	0
COC(=O)[C@H]1C[C@@H](C(C)=O)O[C@@](COc2cncnc2)(C(C)=O)C1	4
COC(=O)[C@H]1C[C@H](C(C)=O)O[C@](COc2cncnc2)(C(C)=O)C1	9